**Reaction energies, computed (gas phase, 298.15 K, ±3 kJ/mol)**

reaction: type | ΔH (kJ/mol) | Gibbs energy of reaction (kJ/mol)
O=C(O)CC(F)COc1ccccc1 + methane (C) ⇌ CCOc1ccccc1 + O=C(O)CCF: exchange of groups with methane | 21 | 9
O=C(O)CC(F)Cl + water (O) ⇌ O=C(O)CC(O)F + hydrogen chloride (Cl): exchange of chlorine for hydroxyl | -24 | -19
O=C(O)CC(F)S + chlorine (ClCl) ⇌ O=C(O)C(Cl)C(F)S + hydrogen chloride (Cl): chlorination of a saturated carbon | -98 | -94
O=C(O)CCC(F)c1ccc(C(F)(F)F)cc1 + chlorine (ClCl) ⇌ O=C(O)CC(Cl)C(F)c1ccc(C(F)(F)F)cc1 + hydrogen chloride (Cl): chlorination of a saturated carbon | -115 | -111